Reaction enthalpies from bond strengths (calculated, gas phase, 298.15 K, bond dissociation enthalpies in kJ/mol, ±3 kJ/mol):

COC(=O)CC(C)OC(=O)Cc1ccco1 + ClCl (chlorine) → Cl (hydrogen chloride) + CC(CC(=O)OCCl)OC(=O)Cc1ccco1: ΔH -118.7 kJ/mol
  broken: H-C in COC(=O)CC(C)OC(=O)Cc1ccco1 418.5, Cl-Cl in ClCl (chlorine) 242.0
  formed: H-Cl in Cl (hydrogen chloride) 431.1, C-Cl in CC(CC(=O)OCCl)OC(=O)Cc1ccco1 348.1